**Bond lengths and angles (calculated, isolated molecules, atoms numbered as in the SMILES, hydrogens last)**

CC(=O)c1cccc2ccsc12:

bond	length (Å)
C1-C2	1.507
C2=O3	1.218
C2-C4	1.482
C4:C5	1.390
C5:C6	1.399
C6:C7	1.382
C7:C8	1.401
C8:C9	1.433
C9:C10	1.355
C10:S11	1.729
S11:C12	1.728
C12:C4	1.406
C12:C8	1.410

angle	value (degrees)
C1-C2-O3	120.9
C1-C2-C4	119.2
O3-C2-C4	119.8
C2-C4-C5	122.2
C2-C4-C12	119.8
C5-C4-C12	118.0
C4-C5-C6	121.4
C5-C6-C7	120.4
C6-C7-C8	119.7
C7-C8-C9	128.6
C7-C8-C12	119.5
C9-C8-C12	112.0
C8-C9-C10	111.8
C9-C10-S11	113.8

C=C[C@@H](CNC(C)=O)C(=O)O:

bond	length (Å)
C1=C2	1.331
C2-C3	1.504
C3-C4	1.529
C4-N5	1.445
N5-C6	1.359
C6-C7	1.508
C6=O8	1.220
C3-C9	1.511
C9=O10	1.206
C9-O11	1.343

angle	value (degrees)
C1-C2-C3	123.9
C2-C3-C4	110.6
C2-C3-C9	109.3
C4-C3-C9	109.7
C3-C4-N5	112.8
C4-N5-C6	120.8
N5-C6-C7	115.7
N5-C6-O8	122.0
C7-C6-O8	122.3
C3-C9-O10	125.2
C3-C9-O11	112.1
O10-C9-O11	122.6

CC(=O)O[C@@H](CCl)c1ccc([N+](=O)[O-])cc1:

bond	length (Å)
C1-C2	1.497
C2=O3	1.201
C2-O4	1.356
O4-C5	1.430
C5-C6	1.514
C6-Cl7	1.778
C5-C8	1.508
C8:C9	1.392
C9:C10	1.388
C10:C11	1.385
C11-N12	1.469
N12=O13	1.222
N12-O14	1.222
C11:C15	1.386
C15:C16	1.387
C16:C8	1.395

angle	value (degrees)
C1-C2-O3	126.3
C1-C2-O4	110.6
O3-C2-O4	123.1
C2-O4-C5	115.1
O4-C5-C6	106.5
O4-C5-C8	110.9
C6-C5-C8	110.2
C5-C6-Cl7	111.3
C5-C8-C9	120.0
C5-C8-C16	120.2
C9-C8-C16	119.8
C8-C9-C10	120.6
C9-C10-C11	118.3
C10-C11-N12	118.8

CO[C@@H]1CC[C@@H](N)[C@]1(C)Cc1ccc2ccccc2c1:

bond	length (Å)
C1-O2	1.408
O2-C3	1.424
C3-C4	1.537
C4-C5	1.543
C5-C6	1.542
C6-N7	1.457
C6-C8	1.541
C8-C9	1.529
C8-C10	1.534
C10-C11	1.505
C11:C12	1.419
C12:C13	1.371
C13:C14	1.416
C14:C15	1.417
C15:C16	1.371
C16:C17	1.413
C17:C18	1.371
C18:C19	1.418
C19:C20	1.416
C8-C3	1.532
C20:C11	1.375
C19:C14	1.418

angle	value (degrees)
C1-O2-C3	112.4
O2-C3-C4	110.4
O2-C3-C8	108.4
C4-C3-C8	104.3
C3-C4-C5	105.4
C4-C5-C6	106.0
C5-C6-N7	116.9
C5-C6-C8	104.2
N7-C6-C8	112.8
C6-C8-C9	110.4
C6-C8-C10	110.9
C6-C8-C3	101.3
C9-C8-C10	110.8
C9-C8-C3	109.0